Distorted molecules: calculated positions (Å), displacements from the relaxed shape (Å), forces (eV/Å, ±0.009) and work on the way back, half of force times distance (eV); atoms in the order of the SMILES, hydrogens last

C=C[C@H](C)OC/C=C/[N+](=O)[O-]

{"atoms": ["C", "C", "C", "C", "O", "C", "C", "C", "N", "O", "O", "H", "H", "H", "H", "H", "H", "H", "H", "H", "H", "H"],
 "positions": [[0.165, -1.119, 3.049], [0.231, -0.07, 2.232], [1.126, 0.0, 1.031], [2.097, 1.158, 1.118], [0.364, 0.21, -0.157], [-0.408, -0.906, -0.521], [-1.198, -0.601, -1.742], [-1.166, 0.574, -2.355], [-1.971, 0.797, -3.546], [-2.687, -0.103, -3.961], [-1.846, 2.126, -4.163], [-0.479, -1.123, 3.916], [0.766, -2.002, 2.873], [-0.379, 0.808, 2.411], [1.675, -0.946, 0.939], [1.548, 2.095, 1.188], [2.728, 1.056, 1.999], [2.724, 1.188, 0.229], [-1.092, -1.196, 0.286], [0.237, -1.773, -0.718], [-1.831, -1.382, -2.143], [-0.585, 1.433, -2.068]],
 "displacements": [[0.0, 0.0, 0.0], [0.0, 0.0, 0.0], [0.0, 0.0, 0.0], [0.0, 0.0, 0.0], [0.0, 0.0, 0.0], [0.0, 0.0, 0.0], [0.0, 0.0, 0.0], [0.0, 0.0, 0.0], [0.0, 0.0, 0.0], [0.0, 0.0, 0.0], [0.021, 0.222, -0.103], [0.0, 0.0, 0.0], [0.0, 0.0, 0.0], [0.0, 0.0, 0.0], [0.0, 0.0, 0.0], [0.0, 0.0, 0.0], [0.0, 0.0, 0.0], [0.0, 0.0, 0.0], [0.0, 0.0, 0.0], [0.0, 0.0, 0.0], [0.0, 0.0, 0.0], [0.0, 0.0, 0.0]],
 "forces": [[0.005, 0.01, -0.016], [-0.003, -0.031, -0.014], [0.022, -0.008, 0.05], [-0.01, -0.022, 0.015], [-0.043, -0.034, -0.037], [0.016, 0.073, 0.019], [-0.102, -0.176, -0.028], [-0.077, 0.867, -0.604], [-0.051, 3.594, -2.191], [0.722, 1.46, 0.09], [-0.495, -5.728, 2.728], [-0.003, 0.002, 0.002], [0.003, 0.002, 0.002], [-0.003, 0.017, 0.007], [-0.004, 0.012, -0.007], [-0.006, 0.016, 0.003], [-0.002, -0.003, -0.014], [0.016, 0.007, -0.01], [0.002, 0.002, -0.011], [0.006, -0.015, -0.003], [0.016, -0.026, 0.032], [-0.012, -0.018, -0.014]],
 "work": [[0.0], [0.0], [0.0], [0.0], [0.0], [0.0], [0.0], [0.0], [0.0], [0.0], [0.781], [0.0], [0.0], [0.0], [0.0], [0.0], [0.0], [0.0], [0.0], [0.0], [0.0], [0.0]]}

Sum of the work: 0.781 eV. Energy above the relaxed shape: 1.058 eV

C=CCCC(=S)OCCN

{"atoms": ["C", "C", "C", "C", "C", "S", "O", "C", "C", "N", "H", "H", "H", "H", "H", "H", "H", "H", "H", "H", "H", "H", "H"],
 "positions": [[-0.288, -4.117, -1.366], [-0.644, -3.048, -0.691], [0.175, -1.874, -0.611], [-0.661, -0.633, -1.171], [0.147, 0.67, -1.061], [1.162, 1.307, -2.297], [0.095, 1.056, 0.156], [0.83, 2.37, 0.45], [0.548, 2.569, 1.953], [-0.861, 2.911, 2.122], [0.567, -4.163, -1.944], [-0.914, -5.052, -1.29], [-1.592, -3.028, -0.137], [0.42, -1.546, 0.385], [1.002, -1.909, -1.214], [-1.58, -0.385, -0.696], [-0.822, -0.768, -2.303], [0.541, 3.136, -0.099], [1.952, 2.162, 0.167], [1.143, 3.506, 2.227], [0.894, 1.71, 2.511], [-1.381, 2.046, 1.886], [-0.969, 3.11, 3.136]],
 "displacements": [[0.012, 0.017, -0.004], [-0.008, 0.0, -0.024], [0.003, -0.084, 0.014], [-0.062, -0.024, 0.066], [-0.044, 0.01, 0.052], [0.095, -0.019, 0.02], [-0.017, -0.071, 0.024], [-0.011, 0.049, -0.016], [-0.031, -0.016, 0.028], [-0.029, 0.025, -0.011], [-0.044, 0.001, 0.0], [0.008, -0.036, 0.074], [-0.033, 0.02, -0.04], [-0.001, -0.003, -0.024], [-0.105, 0.018, -0.044], [-0.032, 0.098, 0.016], [-0.025, 0.034, -0.016], [0.061, 0.001, 0.061], [0.054, 0.007, -0.095], [-0.023, 0.048, 0.015], [-0.052, -0.023, 0.003], [0.009, -0.026, -0.023], [0.04, 0.005, 0.033]],
 "forces": [[-2.43, -2.281, 0.764], [-1.139, -0.704, 0.957], [-2.617, 3.533, 0.445], [1.713, 0.495, -2.973], [1.468, -1.486, -2.91], [-1.641, -0.788, 1.581], [0.689, 3.278, 1.341], [3.231, -5.421, 3.463], [1.13, 2.1, -1.393], [-0.046, -0.872, 0.855], [1.686, -0.067, -0.947], [0.719, 1.176, -0.376], [0.442, -0.146, -0.154], [0.324, -0.404, 0.557], [2.246, -0.31, -1.255], [-0.906, -0.531, 0.609], [-0.013, -0.056, 1.782], [-2.014, 3.15, -2.785], [-2.125, 0.306, 0.838], [-0.561, -1.362, -0.072], [0.161, -0.171, 0.213], [0.094, 0.896, 0.515], [-0.408, -0.335, -1.056]],
 "work": [[0.035], [0.007], [0.149], [0.157], [0.115], [0.055], [0.106], [0.178], [0.054], [0.015], [0.037], [0.032], [0.006], [0.006], [0.093], [0.007], [0.015], [0.145], [0.096], [0.027], [0.002], [0.017], [0.026]]}

Sum of the work: 1.381 eV. Energy above the relaxed shape: 1.397 eV

C=C[C@H](F)OC/C=C\[C@H]1CO1

{"atoms": ["C", "C", "C", "F", "O", "C", "C", "C", "C", "C", "O", "H", "H", "H", "H", "H", "H", "H", "H", "H", "H", "H"],
 "positions": [[1.15, 0.5, -2.551], [0.826, -0.761, -2.178], [0.939, -1.21, -0.774], [1.765, -2.382, -0.712], [-0.311, -1.594, -0.366], [-0.379, -1.963, 1.019], [-0.204, -0.779, 1.979], [-0.43, 0.559, 1.79], [-0.782, 1.233, 0.525], [-1.366, 2.562, 0.551], [0.01, 2.363, 0.161], [1.07, 0.774, -3.539], [1.48, 1.195, -1.786], [0.53, -1.464, -2.899], [1.401, -0.47, -0.096], [-1.374, -2.442, 1.145], [0.397, -2.675, 1.265], [-0.003, -1.017, 2.984], [-0.255, 1.18, 2.564], [-1.038, 0.58, -0.33], [-1.427, 3.032, 1.541], [-1.962, 2.926, -0.24]],
 "displacements": [[-0.004, 0.016, -0.021], [-0.034, 0.004, 0.007], [-0.009, 0.028, 0.004], [-0.018, -0.03, 0.007], [0.004, 0.013, -0.011], [0.006, -0.026, -0.008], [0.044, 0.003, 0.001], [-0.01, 0.033, 0.026], [0.024, 0.037, 0.016], [-0.03, 0.001, -0.002], [-0.006, 0.028, -0.008], [-0.003, -0.042, 0.016], [0.013, -0.017, 0.006], [0.006, 0.036, 0.007], [0.006, 0.023, 0.02], [-0.02, -0.026, -0.014], [0.019, 0.007, 0.004], [-0.031, 0.067, 0.002], [-0.011, -0.02, -0.031], [0.03, 0.001, 0.007], [0.035, -0.013, 0.026], [0.028, 0.028, 0.0]],
 "forces": [[-0.14, -1.917, 2.671], [1.119, 2.11, 0.072], [0.413, -0.924, 0.155], [-0.277, 0.979, -0.097], [-0.335, -0.241, 0.716], [-0.386, 1.017, 0.28], [-1.275, 1.459, -1.376], [0.059, -3.321, -2.711], [-0.534, -1.301, -1.004], [1.166, 0.374, 1.236], [0.1, 0.117, 0.161], [-0.107, 0.785, -1.919], [-0.04, 0.156, -0.303], [-0.476, -0.938, -0.641], [-0.089, -0.325, -0.301], [0.669, 0.337, -0.006], [0.101, -0.364, -0.144], [0.443, -0.65, 1.02], [0.508, 1.944, 2.601], [0.183, 0.498, 0.66], [-0.323, -0.01, -0.527], [-0.781, 0.216, -0.543]],
 "work": [[0.043], [0.015], [0.014], [0.013], [0.006], [0.015], [0.027], [0.09], [0.039], [0.019], [-0.001], [0.032], [0.002], [0.021], [0.007], [0.011], [0.001], [0.028], [0.063], [-0.005], [0.012], [0.008]]}

Sum of the work: 0.458 eV. Energy above the relaxed shape: 0.450 eV